## Proton affinities, calculated (gas phase, 298.15 K, machine-learned potential, ±2 kJ/mol)

### CC(C)C=NOC(=O)CC(=O)O

| ion formed | atom | proton affinity (kJ/mol) |
| --- | --- | --- |
| CC(C)C=[NH+]OC(=O)CC(=O)O | N | 883.4 |
| CC(C)C=NOC(=[OH+])CC(=O)O | O | 879.6 |

### CC(C)C=NOC(=O)CCC(=O)O

| ion formed | atom | proton affinity (kJ/mol) |
| --- | --- | --- |
| CC(C)C=[NH+]OC(=O)CCC(=O)O | N | 908.1 |
| CC(C)C=NOC(=[OH+])CCC(=O)O | O | 900.3 |

### CC(C)CC(=O)ON=COc1ccccc1

| ion formed | atom | proton affinity (kJ/mol) |
| --- | --- | --- |
| CC(C)CC(=O)O[NH+]=COc1ccccc1 | N | 907.6 |
| CC(C)CC(=[OH+])ON=COc1ccccc1 | O | 895.5 |
| CC(C)CC(=O)ON=C[OH+]c1ccccc1 | O | 744.7 |

### CC(C)CC(=O)ON=CS(C)(=O)=O

| ion formed | atom | proton affinity (kJ/mol) |
| --- | --- | --- |
| CC(C)CC(=O)O[NH+]=CS(C)(=O)=O | N | 834.4 |
| CC(C)CC(=[OH+])ON=CS(C)(=O)=O | O | 831.5 |
| CC(C)CC(=O)ON=CS(C)(=O)=[OH+] | O | 801.2 |